Calculated bond dissociation enthalpies (isolated molecules, 298.15 K, ±2 kJ/mol)

Cc1ccc(N(C)C)nc1

bond: radicals formed, bond dissociation enthalpy (kJ/mol)
C-C: [CH3] + CN(C)c1cc[c]cn1, 438
C-N: Cc1cc[c]nc1 + C[N]C, 399
C-N: C[N]c1ccc(C)cn1 + [CH3], 304
C-H: [CH2]c1ccc(N(C)C)nc1 + [H], 371
C-H: Cc1[c]cc(N(C)C)nc1 + [H], 466
C-H: Cc1c[c]c(N(C)C)nc1 + [H], 464
C-H: [CH2]N(C)c1ccc(C)cn1 + [H], 378
C-H: Cc1[c]nc(N(C)C)cc1 + [H], 445

Cc1ccc2cc(C)c(S(N)(=O)=O)cc2c1

C-C: [CH3] + Cc1cc2cc[c]cc2cc1S(N)(=O)=O, 436
C-C: Cc1ccc2c[c]c(S(N)(=O)=O)cc2c1 + [CH3], 438
C-S: Cc1[c]cc2cc(C)ccc2c1 + N[S](=O)=O, 354
N-S: Cc1ccc2cc(C)c([S](=O)=O)cc2c1 + [NH2], 321
C-H: [CH2]c1ccc2cc(C)c(S(N)(=O)=O)cc2c1 + [H], 373
C-H: Cc1[c]cc2cc(C)c(S(N)(=O)=O)cc2c1 + [H], 471
C-H: Cc1c[c]c2cc(C)c(S(N)(=O)=O)cc2c1 + [H], 474
C-H: Cc1ccc2[c]c(C)c(S(N)(=O)=O)cc2c1 + [H], 473
C-H: [CH2]c1cc2ccc(C)cc2cc1S(N)(=O)=O + [H], 377
N-H: Cc1ccc2cc(C)c(S([NH])(=O)=O)cc2c1 + [H], 442
C-H: Cc1ccc2cc(C)c(S(N)(=O)=O)[c]c2c1 + [H], 478
C-H: Cc1[c]c2cc(S(N)(=O)=O)c(C)cc2cc1 + [H], 475

C=CCNC=COC(C)=O

C-C: [CH]=C + [CH2]NC=COC(C)=O, 384
C-N: [CH2]C=C + CC(=O)OC=C[NH], 228
C-N: C=CC[NH] + [CH]=COC(C)=O, 424
C-O: [CH]=CNCC=C + CC([O])=O, 419
C-O: C=CCNC=C[O] + C[C]=O, 254
C-C: C=CCNC=CO[C]=O + [CH3], 397
C-H: [CH]=CCNC=COC(C)=O + [H], 466
C-H: C=[C]CNC=COC(C)=O + [H], 451
C-H: C=C[CH]NC=COC(C)=O + [H], 320
N-H: C=CC[N]C=COC(C)=O + [H], 351
C-H: C=CCN[C]=COC(C)=O + [H], 453
C-H: C=CCNC=[C]OC(C)=O + [H], 482
C-H: [CH2]C(=O)OC=CNCC=C + [H], 410

CC(=O)Nc1ncc(S(C)(=O)=O)cn1

C-C: [CH3] + CS(=O)(=O)c1cnc(N[C]=O)nc1, 373
C-N: C[C]=O + CS(=O)(=O)c1cnc([NH])nc1, 393
C-N: CC([NH])=O + CS(=O)(=O)c1cn[c]nc1, 478
C-S: CC(=O)Nc1nc[c]cn1 + C[S](=O)=O, 351
C-S: CC(=O)Nc1ncc([S](=O)=O)cn1 + [CH3], 304
C-H: [CH2]C(=O)Nc1ncc(S(C)(=O)=O)cn1 + [H], 410
N-H: CC(=O)[N]c1ncc(S(C)(=O)=O)cn1 + [H], 456
C-H: CC(=O)Nc1n[c]c(S(C)(=O)=O)cn1 + [H], 452
C-H: [CH2]S(=O)(=O)c1cnc(NC(C)=O)nc1 + [H], 436

CSC(=O)Cc1ccc(C#N)cc1

C-S: [CH3] + N#Cc1ccc(CC(=O)[S])cc1, 328
C-S: C[S] + N#Cc1ccc(C[C]=O)cc1, 317
C-C: CS[C]=O + [CH2]c1ccc(C#N)cc1, 291
C-C: [CH2]C(=O)SC + N#Cc1cc[c]cc1, 410
C-C: CSC(=O)Cc1cc[c]cc1 + [C]#N, 560
C-H: [CH2]SC(=O)Cc1ccc(C#N)cc1 + [H], 401
C-H: CSC(=O)[CH]c1ccc(C#N)cc1 + [H], 351
C-H: CSC(=O)Cc1[c]cc(C#N)cc1 + [H], 478
C-H: CSC(=O)Cc1c[c]c(C#N)cc1 + [H], 479

O=C(O)CC=NCO

C-O: O=[C]CC=NCO + [OH], 462
C-C: O=[C]O + [CH2]C=NCO, 341
C-C: [CH2]C(=O)O + [CH]=NCO, 363
C-N: [N]=CCC(=O)O + [CH2]O, 319
C-O: [CH2]N=CCC(=O)O + [OH], 359
O-H: [O]C(=O)CC=NCO + [H], 466
C-H: O=C(O)[CH]C=NCO + [H], 362
C-H: O=C(O)C[C]=NCO + [H], 416
C-H: O=C(O)CC=N[CH]O + [H], 330
O-H: [O]CN=CCC(=O)O + [H], 438

NNC1CCN1CCc1cnc2ccccc2n1

N-N: [NH2] + [NH]C1CCN1CCc1cnc2ccccc2n1, 280
C-N: [NH]N + [CH]1CCN1CCc1cnc2ccccc2n1, 297
C-N: NNC1CC[N]1 + [CH2]Cc1cnc2ccccc2n1, 360
C-C: [CH2]N1CCC1NN + [CH2]c1cnc2ccccc2n1, 305
C-C: [CH2]CN1CCC1NN + [c]1cnc2ccccc2n1, 422
N-H: [NH]NC1CCN1CCc1cnc2ccccc2n1 + [H], 346
N-H: N[N]C1CCN1CCc1cnc2ccccc2n1 + [H], 333
C-H: NN[C]1CCN1CCc1cnc2ccccc2n1 + [H], 401
C-H: NNC1[CH]CN1CCc1cnc2ccccc2n1 + [H], 429
C-H: NNC1C[CH]N1CCc1cnc2ccccc2n1 + [H], 396
C-H: NNC1CCN1[CH]Cc1cnc2ccccc2n1 + [H], 381
C-H: NNC1CCN1C[CH]c1cnc2ccccc2n1 + [H], 377
C-H: NNC1CCN1CCc1[c]nc2ccccc2n1 + [H], 441
C-H: NNC1CCN1CCc1cnc2[c]cccc2n1 + [H], 480
C-H: NNC1CCN1CCc1cnc2c[c]ccc2n1 + [H], 473
C-H: NNC1CCN1CCc1cnc2cc[c]cc2n1 + [H], 473
C-H: NNC1CCN1CCc1cnc2ccc[c]c2n1 + [H], 478

COCC(C)CC(F)(F)F

C-O: [CH3] + CC(C[O])CC(F)(F)F, 352
C-O: C[O] + [CH2]C(C)CC(F)(F)F, 363
C-C: [CH2]OC + C[CH]CC(F)(F)F, 357
C-C: COC[CH]CC(F)(F)F + [CH3], 374
C-C: C[CH]COC + [CH2]C(F)(F)F, 386
C-C: [CH2]C(C)COC + F[C](F)F, 423
C-F: COCC(C)C[C](F)F + [F], 531
C-H: [CH2]OCC(C)CC(F)(F)F + [H], 405
C-H: CO[CH]C(C)CC(F)(F)F + [H], 399
C-H: COC[C](C)CC(F)(F)F + [H], 408
C-H: [CH2]C(COC)CC(F)(F)F + [H], 427
C-H: COCC(C)[CH]C(F)(F)F + [H], 426